Calculated positions (Å) and forces (meV/Å, ±9), distorted molecules. Atoms in the order of the SMILES, hydrogens last

N#C[C@@](O)(CF)Cc1ccc(C(F)(F)F)cc1:

Energy above the relaxed shape: 10142 meV

atom	x (Å)	y (Å)	z (Å)	Fx (meV/Å)	Fy (meV/Å)	Fz (meV/Å)
N1	2.658	-0.167	-2.483	-11074	5086	1623
C2	1.414	0.417	-2.304	12257	-5102	-1273
C3	0.139	1.133	-2.198	3766	-985	9621
O4	0.294	2.352	-1.180	-1273	-435	-4936
C5	-0.066	1.727	-3.372	-7391	3564	-8785
F6	-0.345	0.673	-4.385	652	1314	1515
C7	-0.791	0.128	-1.521	-4593	2622	-5511
C8	-0.600	-0.271	-0.210	3668	-3408	7158
C9	-1.069	0.334	0.972	-3183	4698	-9067
C10	-0.853	-0.005	2.185	-2134	4829	8699
C11	0.074	-0.821	2.478	2880	-11030	3253
C12	0.283	-1.523	4.059	30	4112	-5307
F13	-0.767	-1.100	4.798	1793	-711	505
F14	0.559	-2.766	4.173	-1663	-2276	180
F15	1.495	-0.996	4.226	704	1703	2567
C16	0.453	-1.810	1.433	3860	-3046	6735
C17	0.301	-1.395	0.263	-1720	624	-13197
H18	0.613	2.028	-0.391	1158	-1486	2561
H19	0.532	2.451	-3.882	1532	-185	515
H20	-1.105	2.370	-3.408	2062	-1688	592
H21	-0.903	-0.596	-2.388	-131	-91	1648
H22	-1.812	0.727	-1.482	1610	-1128	-426
H23	-1.644	1.274	0.767	51	-936	341
H24	-1.208	0.667	3.203	391	-1729	-3297
H25	1.143	-2.913	1.467	-2151	3633	880
H26	0.709	-2.111	-0.794	-1102	2050	3401

CC(=O)CC(=O)/C=C/[C@@H](O)F:

Energy above the relaxed shape: 8336 meV

atom	x (Å)	y (Å)	z (Å)	Fx (meV/Å)	Fy (meV/Å)	Fz (meV/Å)
C1	1.329	2.570	0.934	14326	1287	-9300
C2	1.278	1.620	-0.243	-1583	-1001	3244
O3	2.082	0.743	-0.314	1556	-525	-1213
C4	-0.097	1.453	-0.876	2292	5404	458
C5	-0.949	1.052	0.152	-10333	-6063	5210
O6	-1.903	1.520	0.945	5407	456	-3496
C7	-1.306	-0.697	0.184	7014	7314	-3945
C8	-0.353	-1.307	-0.460	1048	-6078	1258
C9	-0.287	-2.933	-0.274	-18635	10130	-9009
O10	-1.569	-3.384	0.349	1513	10466	-1671
F11	-0.298	-3.387	-1.551	267	-798	-1007
H12	2.424	2.510	1.438	-2628	-786	-793
H13	1.623	3.635	0.506	-1091	-1595	246
H14	0.726	2.764	1.545	-9809	1868	8711
H15	-0.360	2.502	-1.024	-358	209	-657
H16	-0.018	0.970	-1.774	-375	-1750	-1758
H17	-2.065	-1.064	0.639	-4698	-2077	3254
H18	0.527	-1.092	-1.043	-153	1186	119
H19	0.358	-3.287	0.107	15397	-7854	9409
H20	-1.473	-4.214	0.416	842	-9797	943

CC(=O)C/C=C/C=C\C=C\C(N)=O:

Energy above the relaxed shape: 487 meV

atom	x (Å)	y (Å)	z (Å)	Fx (meV/Å)	Fy (meV/Å)	Fz (meV/Å)
C1	-3.582	-0.761	-1.860	1435	579	1490
C2	-3.439	-2.064	-1.097	-61	302	-32
O3	-4.399	-2.684	-0.696	74	-17	-28
C4	-2.023	-2.533	-0.793	267	-7	92
C5	-1.497	-1.856	0.441	-1850	-1272	845
C6	-0.521	-0.983	0.510	1916	965	-978
C7	-0.038	-0.341	1.721	-3825	-2390	679
C8	0.892	0.546	1.843	3668	2446	-556
C9	1.781	1.029	0.735	-1470	-534	554
C10	2.746	1.936	0.901	36	-402	-135
C11	3.541	2.340	-0.278	706	232	-768
N12	4.581	3.196	0.028	-1144	-1570	-4549
O13	3.331	1.944	-1.427	143	480	1199
H14	-4.605	-0.430	-1.797	-191	166	-194
H15	-3.235	-0.910	-2.871	-41	67	-373
H16	-2.870	0.000	-1.366	-1120	-1006	-803
H17	-1.344	-2.330	-1.610	53	196	-399
H18	-2.063	-3.611	-0.663	-37	-54	183
H19	-2.033	-2.122	1.364	202	137	-318
H20	0.024	-0.762	-0.417	-219	19	273
H21	-0.662	-0.590	2.618	766	163	-707
H22	1.128	0.937	2.829	-87	61	-111
H23	1.580	0.677	-0.285	210	147	455
H24	2.999	2.304	1.887	6	147	-21
H25	5.120	3.541	-0.765	-206	-137	772
H26	4.723	3.464	0.914	769	1279	3429

CC#C[C@@H]1CC[C@H]1c1ccc(C#N)cc1:

Energy above the relaxed shape: 4068 meV

atom	x (Å)	y (Å)	z (Å)	Fx (meV/Å)	Fy (meV/Å)	Fz (meV/Å)
C1	-2.072	3.761	1.618	-787	5333	1405
C2	-1.267	2.889	0.911	2101	-745	-1636
C3	-0.478	2.328	0.180	-2267	569	1583
C4	0.206	1.443	-0.628	5461	1844	-1806
C5	0.368	1.774	-2.225	7020	-7	3161
C6	0.510	0.274	-2.410	300	992	-93
C7	-0.215	0.143	-1.108	-1436	-2704	242
C8	0.139	-1.011	-0.277	-116	461	2740
C9	0.242	-0.967	1.116	157	-2770	1047
C10	0.580	-2.157	1.968	-2173	4476	-2869
C11	0.699	-3.377	1.347	979	-609	-313
C12	0.998	-4.534	2.142	2821	-6291	6449
N13	1.374	-5.420	2.997	-2861	6316	-6369
C14	0.748	-3.436	-0.063	-760	2018	1152
C15	0.450	-2.200	-0.779	1574	-5777	278
H16	-3.090	3.736	1.301	-831	-294	43
H17	-1.835	4.980	1.545	-67	-2997	-559
H18	-1.990	3.721	2.685	-225	-768	688
H19	1.338	1.403	-0.227	-2252	-228	-873
H20	-0.396	2.275	-2.542	-4958	2130	-2141
H21	1.261	2.496	-2.392	-1164	-1496	-12
H22	1.480	-0.157	-2.448	1645	464	1259
H23	0.256	-0.193	-3.293	-2235	-677	-1954
H24	-1.289	0.206	-1.289	-201	-278	-5
H25	-0.150	-0.122	1.611	140	999	731
H26	0.376	-1.837	2.957	473	-997	1208
H27	0.990	-4.422	-0.463	-189	700	-590
H28	0.566	-2.431	-1.770	-150	337	-2767